Conformers, computed (gas phase, atoms numbered as in the SMILES, hydrogens last, ±0.1 kcal/mol):

**CC(=O)/C=C\N(C)C[SiH3]**

conformer: shape, relative energy (kcal/mol)
- 1: C1-C2-C4-C5 167°; C4-C5-N6-C7 -179°; C5-N6-C8-Si9 -72°, 0.00
- 2: C1-C2-C4-C5 169°; C4-C5-N6-C7 -179°; C5-N6-C8-Si9 -74°, 0.38
- 3: C1-C2-C4-C5 -173°; C4-C5-N6-C7 18°; C5-N6-C8-Si9 107°, 1.09
- 4: C1-C2-C4-C5 -172°; C4-C5-N6-C7 20°; C5-N6-C8-Si9 -87°, 1.42

**C=C(C)[C@@H](C#N)CCc1ccccc1**

- 1: C1-C2-C4-C5 125°; C2-C4-C7-C8 177°; C4-C7-C8-C9 -58°; C7-C8-C9-C10 103°, 0.00
- 2: C1-C2-C4-C5 -12°; C2-C4-C7-C8 177°; C4-C7-C8-C9 -60°; C7-C8-C9-C10 -76°, 0.01
- 3: C1-C2-C4-C5 116°; C2-C4-C7-C8 60°; C4-C7-C8-C9 62°; C7-C8-C9-C10 64°, 0.31
- 4: C1-C2-C4-C5 -4°; C2-C4-C7-C8 -58°; C4-C7-C8-C9 -178°; C7-C8-C9-C10 -92°, 0.81
- 5: C1-C2-C4-C5 123°; C2-C4-C7-C8 173°; C4-C7-C8-C9 179°; C7-C8-C9-C10 86°, 1.08

**C=CCCC(=O)NO**

- 1: C1-C2-C3-C4 107°; C2-C3-C4-C5 -66°; C3-C4-C5-O6 -59°; C4-C5-N7-O8 -171°; C5-N7-O8-H17 -3°; hydrogen bond O8-H···O6 1.94 Å, 0.00
- 2: C1-C2-C3-C4 -115°; C2-C3-C4-C5 -63°; C3-C4-C5-O6 -53°; C4-C5-N7-O8 -172°; C5-N7-O8-H17 -4°; hydrogen bond O8-H···O6 1.94 Å, 0.21
- 3: C1-C2-C3-C4 111°; C2-C3-C4-C5 61°; C3-C4-C5-O6 54°; C4-C5-N7-O8 172°; C5-N7-O8-H17 4°; hydrogen bond O8-H···O6 1.94 Å, 0.21
- 4: C1-C2-C3-C4 109°; C2-C3-C4-C5 -67°; C3-C4-C5-O6 -50°; C4-C5-N7-O8 171°; C5-N7-O8-H17 6°; hydrogen bond O8-H···O6 1.94 Å, 0.44
- 5: C1-C2-C3-C4 -119°; C2-C3-C4-C5 -175°; C3-C4-C5-O6 52°; C4-C5-N7-O8 172°; C5-N7-O8-H17 5°; hydrogen bond O8-H···O6 1.94 Å, 0.67

**O=[N+]([O-])[C@@H]1CC[C@@H]2C[C@@H]3CC[C@@H](C#C[C@@H]4N[C@H]4S)[C@@H]3[C@@H]21**

- 1: O1-N2-C4-C5 -33°; N16-C17-S18-H38 142°, 0.00
- 2: O1-N2-C4-C5 67°; N16-C17-S18-H38 158°, 0.02
- 3: O1-N2-C4-C5 151°; N16-C17-S18-H38 -79°, 0.09
- 4: O1-N2-C4-C5 67°; N16-C17-S18-H38 24°, 0.16
- 5: O1-N2-C4-C5 -5°; N16-C17-S18-H38 23°, 0.30

**O=[N+]([O-])[C@@H]1CC[C@@H]2C[C@@H]3CC[C@@H](C#C[C@H]4N[C@@H]4S)[C@@H]3[C@H]21**

- 1: O1-N2-C4-C5 -116°; N16-C17-S18-H38 81°, 0.00
- 2: O1-N2-C4-C5 53°; N16-C17-S18-H38 81°, 0.77
- 3: O1-N2-C4-C5 56°; N16-C17-S18-H38 79°, 1.00
- 4: O1-N2-C4-C5 56°; N16-C17-S18-H38 80°, 1.12
- 5: O1-N2-C4-C5 53°; N16-C17-S18-H38 -19°, 1.43

**O=[N+]([O-])[C@@H]1CC[C@@H]2C[C@@H]3CC[C@H](C#C[C@@H]4N[C@@H]4S)[C@@H]3[C@H]21**

- 1: O1-N2-C4-C5 53°; N16-C17-S18-H38 86°; hydrogen bond N16-H···O3 2.14 Å, 0.00
- 2: O1-N2-C4-C5 -121°; N16-C17-S18-H38 -131°, 0.09
- 3: O1-N2-C4-C5 -126°; N16-C17-S18-H38 87°, 0.12
- 4: O1-N2-C4-C5 -121°; N16-C17-S18-H38 87°, 0.52